Calculated bond dissociation enthalpy by substituent (isolated molecules, 298.15 K, ±2 kJ/mol):

| substituent | molecule | product | bond dissociation enthalpy (kJ/mol) |
| --- | --- | --- | --- |
| allyl | C=CCC(CC=O)CC(C)=O | C=CCC(C[C]=O)CC(C)=O + [H] | 371.2 |
| methyl | CC(=O)CC(C)CC=O | CC(=O)CC(C)C[C]=O + [H] | 371.7 |
| H | CC(=O)CCCC=O | CC(=O)CCC[C]=O + [H] | 374.0 |
| amino | CC(=O)CC(N)CC=O | CC(=O)CC(N)C[C]=O + [H] | 374.0 |
| 4-(trifluoromethyl)phenyl | CC(=O)CC(CC=O)c1ccc(C(F)(F)F)cc1 | CC(=O)CC(C[C]=O)c1ccc(C(F)(F)F)cc1 + [H] | 374.3 |
| carboxymethyl | CC(=O)CC(CC=O)CC(=O)O | CC(=O)CC(C[C]=O)CC(=O)O + [H] | 374.6 |
| dimethylphosphino | CC(=O)CC(CC=O)P(C)C | CC(=O)CC(C[C]=O)P(C)C + [H] | 375.4 |
| formyl | CC(=O)CC(C=O)CC=O | CC(=O)CC(C=O)C[C]=O + [H] | 376.5 |